**Reaction energies (calculated, isolated molecules, 298.15 K, ±0.6 to 1.1 kcal/mol)**

reaction: type | heat of reaction (kcal/mol) | Gibbs energy of reaction (kcal/mol)
CC(C)N1CCC(S(C)(=O)=O)C1 + chlorine, ClCl -> CC(CCl)N1CCC(S(C)(=O)=O)C1 + hydrogen chloride, Cl: chlorination of a saturated carbon | -26.7 | -26.0
N#CCCCCCC(=O)O + water, O -> NC(=O)CCCCCC(=O)O: addition of water to the C≡N bond | -16.6 | -4.0
CC(C#N)C(F)F + chlorine, ClCl -> CC(C#N)C(F)(F)Cl + hydrogen chloride, Cl: chlorination of a saturated carbon | -28.7 | -27.7
CP(C)C(=NO)c1cccc(NC(Cl)c2ncoc2CCO)c1 -> C=Cc1ocnc1C(Cl)Nc1cccc(C(=NO)P(C)C)c1 + water, O: loss of water | 9.3 | -2.2
CC(=O)C[SiH2]OCc1cccs1 + chlorine, ClCl -> CC(=O)C[SiH2]OCc1ccc(Cl)s1 + hydrogen chloride, Cl: chlorination of the aromatic ring | -24.6 | -24.6
CSCC(O)=CNC(C)=O + hydrogen peroxide, OO -> CC(=O)NC=C(O)CS(C)=O + water, O: oxidation of the sulfur atom with hydrogen peroxide | -55.0 | -52.8
CSC1CC(CN)CCC1=O + water, O -> CSC1CC(CN)CCC1(O)O: hydration of the carbonyl group | -7.3 | 5.4
CC1CC1S(C)(=O)=O + chlorine, ClCl -> CC1(Cl)CC1S(C)(=O)=O + hydrogen chloride, Cl: chlorination of a saturated carbon | -27.3 | -26.3